Enthalpies of homolysis of CC(=O)c1ccc2c(C(C)(C)C)c[nH]c2c1, computed (isolated molecules, 298.15 K, machine-learned potential, ±0.6 kcal/mol)

| bond | radicals formed | enthalpy of homolysis (kcal/mol) |
| --- | --- | --- |
| C-H | CC(=O)c1ccc2c(C(C)(C)C)[c][nH]c2c1 + [H] (hydrogen atom) | 118.6 |
| C-H | CC(=O)c1[c]c2[nH]cc(C(C)(C)C)c2cc1 + [H] (hydrogen atom) | 112.8 |
| C-H | CC(=O)c1[c]cc2c(C(C)(C)C)c[nH]c2c1 + [H] (hydrogen atom) | 112.1 |
| C-H | CC(=O)c1c[c]c2c(C(C)(C)C)c[nH]c2c1 + [H] (hydrogen atom) | 112.0 |
| C-C | CC(=O)c1ccc2[c]c[nH]c2c1 + C[C](C)C (tert-butyl radical) | 106.8 |
| C-H | [CH2]C(C)(C)c1c[nH]c2cc(C(C)=O)ccc12 + [H] (hydrogen atom) | 101.9 |
| C-C | C[C]=O (acetyl radical) + CC(C)(C)c1c[nH]c2c[c]ccc12 | 99.6 |
| C-H | [CH2]C(=O)c1ccc2c(C(C)(C)C)c[nH]c2c1 + [H] (hydrogen atom) | 96.7 |
| N-H | CC(=O)c1ccc2c(c1)[N]C=C2C(C)(C)C + [H] (hydrogen atom) | 91.4 |
| C-C | [CH3] (methyl radical) + CC(C)(C)c1c[nH]c2cc([C]=O)ccc12 | 84.5 |
| C-C | C[C](C)c1c[nH]c2cc(C(C)=O)ccc12 + [CH3] (methyl radical) | 77.2 |